# Geometry, calculated (gas phase, Å, at the energy minimum)

34
C11H16N3O3P
C -0.9108 1.4757 0.0223
N 1.8575 -3.3069 3.7462
H 0.0442 1.7353 0.4694
C -2.5162 -2.7379 0.5860
O -3.3528 -2.1712 -0.0887
H 0.1819 2.6887 -5.3141
C -0.8547 -0.8194 0.9432
C 1.8118 -2.0890 3.0713
H 0.9129 0.0987 1.6630
H 0.9956 0.4713 -2.0878
N 0.3146 -0.7081 1.6194
H 3.5726 0.2856 2.6303
C -0.1385 3.1885 -4.3996
C 0.6434 -1.8968 2.2274
O 2.7592 -0.1666 2.4011
H -0.9950 3.8177 -4.6323
P -0.6131 1.9288 -3.1708
H 1.3211 0.6317 -3.8151
C 1.0375 1.1788 -2.9147
C -1.4470 0.2578 0.1757
H -2.6405 -3.8050 0.8439
H 0.6751 3.8089 -4.0235
H -1.7213 3.4421 -0.2055
C -0.3541 -2.8020 1.9287
C -1.3055 -2.1310 1.1222
H 0.9960 -3.5325 4.2186
C -1.5502 2.5457 -0.8010
H -0.3859 -3.8337 2.2355
H -2.3872 0.0104 -0.2989
N 2.8199 -1.3064 3.2418
O -0.6970 2.9559 -1.8715
H 2.6472 -3.3501 4.3725
H -2.5084 2.1936 -1.1905
H 1.7879 1.9417 -2.7046

Structure: CP(C)OC/C=C/c1[nH]c(/C(N)=N\O)cc1C=O

34
C11H16N3O3P
C 3.3391 -1.9373 -1.6105
H -1.9087 3.6792 2.2360
C 0.5520 2.2782 1.3540
N -1.9328 -1.5955 1.1723
H 3.7646 -2.9206 -1.3395
H 1.1078 2.4861 -2.8315
P -0.6969 3.0341 0.2533
C 2.0355 -1.6727 -1.0229
H -2.2695 1.9952 1.7856
O 3.9603 -1.1840 -2.3352
H 2.5757 0.7495 -2.2155
C -0.9259 -2.3904 1.0497
O -1.1547 1.7021 -0.6371
H -1.2223 2.5658 -2.5133
N -0.8264 -3.6203 1.6468
C -2.1111 3.0045 1.4036
C 1.3319 -2.5747 -0.1835
O -2.8648 -2.1612 2.0739
C -0.7888 1.6929 -2.0266
C 1.2450 -0.5246 -1.1597
H -3.0098 3.3443 0.8930
N 0.1161 -0.7324 -0.4309
H -3.5564 -1.4980 2.0918
H -0.6045 -0.0326 -0.2725
C 1.5408 0.6778 -1.9110
C 0.6929 1.6567 -2.2743
H 1.4538 2.0490 0.7886
H 1.6578 -3.5614 0.1014
H -1.2655 0.8000 -2.4338
C 0.1535 -1.9583 0.1737
H 0.1061 -3.9489 1.8216
H 0.1729 1.3674 1.8204
H -1.4766 -3.7679 2.3999
H 0.8088 2.9982 2.1324

Structure: CP(C)OC/C=C\c1[nH]c(/C(N)=N/O)cc1C=O

34
C11H16N3O3P
C -1.3826 0.4237 -1.4548
C 1.4967 -1.7122 -0.8102
H 0.2142 0.6686 -0.0817
C 0.9547 1.3717 3.6209
C 0.2742 -1.0773 -1.2602
H -1.4869 -3.0153 -3.5582
H -3.6048 2.7572 -2.0468
O -1.0541 2.1602 0.6219
C 0.0478 -0.9961 2.5402
O 1.6271 0.7069 1.1874
H 1.7091 2.1537 3.6814
C -1.6914 -0.6254 -2.2984
N -0.1869 0.1308 -0.8443
H 3.6253 0.4518 0.7194
C -2.1352 1.6563 -1.2682
H -0.2235 -1.3593 3.5328
H -0.9874 2.9520 1.1585
C 2.6470 0.2777 0.2721
N -2.0042 2.5496 -0.3516
C 2.5238 -1.1613 -0.1394
P 1.6032 -0.0461 2.6743
C -0.6147 -2.8434 -2.9021
H -2.8776 1.7296 -3.1417
C -0.6559 -1.5796 -2.1813
H 3.3539 -1.8086 0.1100
H 1.5625 -2.7541 -1.0908
H 0.0514 1.7655 3.1541
H -0.7595 -0.3731 2.1519
H 0.1906 -1.8556 1.8876
H -2.5753 -0.7053 -2.9084
N -3.1670 1.8587 -2.1844
H 0.7167 1.0421 4.6327
O 0.2668 -3.6773 -2.8293
H 2.5418 0.9338 -0.5935

Structure: CP(C)OC/C=C\c1[nH]c(/C(N)=N\O)cc1C=O

18
C5H10O2S
H 0.6516 -1.4700 -1.8024
H -0.7593 -1.5732 -0.7350
O -1.4384 -0.1859 -3.0485
H 0.8105 0.3720 3.1976
C 1.4190 -0.2272 2.5196
H -2.1605 2.0368 -1.4193
H 1.8060 -1.0668 3.0972
C 0.6070 -0.7059 1.3608
S -0.6449 0.3982 -2.0073
C -1.7321 1.2014 -0.8708
H 1.7554 0.1562 -0.1722
H -1.1604 1.5567 -0.0188
C 0.8922 -0.4467 0.0841
H -0.2657 -1.3114 1.5878
H 2.2590 0.3784 2.1856
C 0.0626 -0.9340 -1.0554
O 0.4097 1.3141 -2.3334
H -2.5117 0.5074 -0.5695

Structure: C/C=C/CS(C)(=O)=O

29
C14H13FO
H -0.4012 3.1561 1.3374
C -1.7057 -4.4399 -2.7303
C 0.8403 1.4308 0.9686
H -2.6824 -2.6031 -2.2372
C 0.4793 -3.4077 -1.3415
C -0.8227 -1.3086 -0.8627
F -0.4525 -6.3770 -3.1613
C -0.0722 5.4734 2.5053
C 0.5946 2.7531 1.4869
H -0.8356 4.8628 2.9867
H -1.0891 1.1323 0.1869
C 1.5222 3.4891 2.1291
H 1.8319 1.0144 1.1098
H 1.1183 -1.0303 -0.0686
H -2.5397 -4.8604 -3.2716
C 0.1278 -0.6125 -0.2088
O 2.1943 5.4336 3.2268
H -0.3338 5.5617 1.4511
H 1.3335 -3.0246 -0.8019
H 2.5223 3.1033 2.2864
C -0.6886 -2.6403 -1.4469
C 0.5640 -4.6656 -1.9166
H -0.0536 6.4585 2.9595
C -0.0997 0.7062 0.3241
H -1.7963 -0.8439 -0.9836
C -0.5334 -5.1593 -2.6036
C 1.2900 4.8422 2.6641
C -1.7720 -3.1807 -2.1472
H 1.4597 -5.2637 -1.8408

Structure: CC(=O)/C=C/C=C/C=C/c1ccc(F)cc1